Calculated electron affinities of radicals (gas phase, 298.15 K, ±2 kJ/mol)

{"radical": "c1ccc2c(c1)CC[N]2", "anion": "c1ccc2c(c1)CC[N-]2", "electron_affinity_kj_per_mol": 131}
{"radical": "c1ccc2c(c1)C[N]2", "anion": "c1ccc2c(c1)C[N-]2", "electron_affinity_kj_per_mol": 151}
{"radical": "c1ccc2c(c1)[N]CO2", "anion": "c1ccc2c(c1)[N-]CO2", "electron_affinity_kj_per_mol": 143}